Distorted molecules, calculated positions (Å), relaxed positions (Å), forces (eV/Å, ±0.009) and work on the way back, half of force times distance (eV). Atoms in the order of the SMILES, hydrogens last

Fc1ccc([C@H]2C[C@@H]2Cl)cc1

F1: at (3.891, 1.107, 0.799); relaxed (3.917, 1.061, 0.744); force (1.630, 0.587, 0.231); work (0.001)
C2: at (2.653, 0.753, 0.639); relaxed (2.629, 0.705, 0.607); force (-2.582, -2.611, -0.615); work (0.103)
C3: at (2.352, -0.627, 0.417); relaxed (2.319, -0.633, 0.442); force (-0.880, 2.143, 0.251); work (0.011)
C4: at (0.996, -1.005, 0.234); relaxed (0.984, -0.989, 0.298); force (2.160, 2.866, 1.345); work (0.053)
C5: at (-0.001, -0.073, 0.401); relaxed (-0.024, -0.024, 0.315); force (-1.329, 2.225, -2.073); work (0.159)
C6: at (-1.435, -0.441, 0.051); relaxed (-1.454, -0.421, 0.179); force (1.388, -0.170, 11.009); work (0.690)
C7: at (-2.337, 0.159, -0.828); relaxed (-2.337, 0.244, -0.851); force (-2.882, 12.186, -2.129); work (0.542)
C8: at (-1.956, -1.039, -1.049); relaxed (-1.897, -1.172, -1.034); force (4.992, -13.861, -6.770); work (1.018)
Cl9: at (-3.011, -2.472, -0.822); relaxed (-3.077, -2.457, -0.859); force (0.005, 0.413, -0.238); work (0.007)
C10: at (0.317, 1.331, 0.529); relaxed (0.330, 1.314, 0.482); force (-1.656, -0.835, -0.073); work (-0.002)
C11: at (1.640, 1.703, 0.657); relaxed (1.660, 1.691, 0.631); force (-0.132, -0.819, 0.110); work (0.002)
H12: at (3.174, -1.294, 0.419); relaxed (3.110, -1.367, 0.425); force (0.469, -0.752, -0.176); work (0.012)
H13: at (0.744, -1.968, 0.052); relaxed (0.721, -2.029, 0.165); force (-0.611, -2.905, -0.569); work (0.063)
H14: at (-2.046, -0.731, 1.111); relaxed (-1.955, -0.710, 1.094); force (1.742, 0.478, -2.803); work (0.108)
H15: at (-3.331, 0.453, -0.637); relaxed (-3.372, 0.408, -0.595); force (-0.931, -0.018, 0.727); work (0.035)
H16: at (-1.858, 0.953, -1.433); relaxed (-1.889, 0.983, -1.498); force (-0.472, -0.423, -0.103); work (0.004)
H17: at (-1.030, -1.403, -1.825); relaxed (-1.167, -1.397, -1.796); force (-3.026, 1.344, 1.548); work (0.234)
H18: at (-0.543, 2.108, 0.488); relaxed (-0.443, 2.069, 0.491); force (1.715, -1.440, 0.204); work (0.114)
H19: at (1.905, 2.698, 0.801); relaxed (1.947, 2.723, 0.760); force (0.399, 1.591, 0.128); work (0.026)

Sum of the work: 3.182 eV. Energy above the relaxed shape: 3.082 eV

CC(=O)N[C@H]1C(=O)N[C@H]1Br

C1: at (0.615, 2.815, 0.397); relaxed (0.606, 2.799, 0.384); force (-0.667, -1.003, -0.739); work (0.016)
C2: at (0.503, 1.379, 0.835); relaxed (0.528, 1.367, 0.838); force (1.599, -1.029, 1.567); work (0.029)
O3: at (1.185, 0.905, 1.773); relaxed (1.171, 0.928, 1.771); force (-1.417, 0.930, -1.706); work (0.022)
N4: at (-0.324, 0.576, 0.099); relaxed (-0.319, 0.569, 0.113); force (0.477, -0.735, 0.943); work (0.010)
C5: at (-0.360, -0.834, 0.337); relaxed (-0.366, -0.822, 0.362); force (-0.630, 1.123, 1.581); work (0.028)
C6: at (-1.564, -1.622, -0.237); relaxed (-1.548, -1.614, -0.234); force (1.172, 0.474, -0.155); work (0.011)
O7: at (-2.743, -1.511, -0.283); relaxed (-2.738, -1.498, -0.265); force (-0.951, 0.043, 0.108); work (-0.001)
N8: at (-0.677, -2.517, -0.770); relaxed (-0.676, -2.552, -0.749); force (-0.300, -0.727, 0.039); work (0.013)
C9: at (0.510, -1.813, -0.428); relaxed (0.521, -1.825, -0.450); force (0.783, -0.476, -0.780); work (0.016)
Br10: at (1.383, -1.055, -2.016); relaxed (1.385, -1.027, -2.006); force (0.069, 0.070, 0.097); work (0.002)
H11: at (0.740, 3.446, 1.227); relaxed (0.781, 3.431, 1.249); force (0.376, 0.648, 1.094); work (0.015)
H12: at (1.459, 2.894, -0.274); relaxed (1.454, 2.901, -0.292); force (0.213, 0.092, -0.119); work (0.001)
H13: at (-0.284, 3.122, -0.116); relaxed (-0.295, 3.121, -0.134); force (-0.176, 0.106, -0.304); work (0.004)
H14: at (-0.744, 0.904, -0.729); relaxed (-0.727, 0.929, -0.732); force (-0.375, 0.526, -0.790); work (0.005)
H15: at (-0.257, -1.014, 1.424); relaxed (-0.245, -0.998, 1.429); force (-0.006, 0.190, -0.509); work (0.000)
H16: at (-0.854, -3.324, -1.332); relaxed (-0.831, -3.341, -1.354); force (0.151, -0.365, -0.227); work (0.007)
H17: at (1.304, -2.355, 0.092); relaxed (1.301, -2.366, 0.071); force (-0.320, 0.132, -0.100); work (0.001)

Sum of the work: 0.178 eV. Energy above the relaxed shape: 0.177 eV